**Conformers, computed (isolated molecules, atoms numbered as in the SMILES, hydrogens last, ±0.4 kJ/mol)**

**NS(=O)(=O)c1cn[nH]c1[C@@H](NO)c1csnc1CCO**

| conformer | shape | energy above the lowest (kJ/mol) |
| --- | --- | --- |
| 1 | H21-N1-S2-O3 -33°; N1-S2-C5-C6 126°; N8-C9-C10-N11 166°; C9-C10-N11-O12 -78°; C10-N11-O12-H27 110°; hydrogen bond N8-H···O20 1.97 Å; hydrogen bond O12-H···O4 1.84 Å | 0.00 |
| 2 | H21-N1-S2-O3 -34°; N1-S2-C5-C6 128°; N8-C9-C10-N11 161°; C9-C10-N11-O12 -75°; C10-N11-O12-H27 112°; hydrogen bond O12-H···O4 1.86 Å; hydrogen bond O20-H···N16 2.18 Å | 11.57 |
| 3 | H21-N1-S2-O3 153°; N1-S2-C5-C6 -132°; N8-C9-C10-N11 -154°; C9-C10-N11-O12 67°; C10-N11-O12-H27 -112°; hydrogen bond O12-H···O4 1.87 Å; hydrogen bond O20-H···N16 2.17 Å | 13.73 |
| 4 | H21-N1-S2-O3 21°; N1-S2-C5-C6 101°; N8-C9-C10-N11 -41°; C9-C10-N11-O12 57°; C10-N11-O12-H27 114°; hydrogen bond N8-H···O12 2.10 Å; hydrogen bond O20-H···N16 2.15 Å | 18.61 |
| 5 | H21-N1-S2-O3 41°; N1-S2-C5-C6 40°; N8-C9-C10-N11 8°; C9-C10-N11-O12 -54°; C10-N11-O12-H27 -122°; hydrogen bond N8-H···O12 2.04 Å; hydrogen bond O20-H···O4 1.91 Å | 19.06 |

**NS(=O)(=O)c1cn[nH]c1S**

| conformer | shape | energy above the lowest (kJ/mol) |
| --- | --- | --- |
| 1 | H11-N1-S2-O3 -49°; N1-S2-C5-C6 103°; N8-C9-S10-H15 150° | 0.00 |
| 2 | H11-N1-S2-O3 -140°; N1-S2-C5-C6 -101°; N8-C9-S10-H15 -155° | 1.93 |
| 3 | H11-N1-S2-O3 127°; N1-S2-C5-C6 179°; N8-C9-S10-H15 -178° | 20.74 |
| 4 | H11-N1-S2-O3 -130°; N1-S2-C5-C6 1°; N8-C9-S10-H15 -1° | 22.95 |

**NS(=O)(=O)c1cnc(C(=O)Oc2ccccc2)[nH]1**

| conformer | shape | energy above the lowest (kJ/mol) |
| --- | --- | --- |
| 1 | H19-N1-S2-O3 141°; N1-S2-C5-C6 94°; N7-C8-C9-O10 178°; C8-C9-O11-C12 179°; C9-O11-C12-C13 114° | 0.00 |
| 2 | H19-N1-S2-O3 9°; N1-S2-C5-C6 96°; N7-C8-C9-O10 178°; C8-C9-O11-C12 180°; C9-O11-C12-C13 55° | 0.03 |
| 3 | H19-N1-S2-O3 -14°; N1-S2-C5-C6 -99°; N7-C8-C9-O10 179°; C8-C9-O11-C12 179°; C9-O11-C12-C13 103° | 0.28 |
| 4 | H19-N1-S2-O3 -179°; N1-S2-C5-C6 85°; N7-C8-C9-O10 180°; C8-C9-O11-C12 179°; C9-O11-C12-C13 -128° | 0.40 |
| 5 | H19-N1-S2-O3 9°; N1-S2-C5-C6 96°; N7-C8-C9-O10 0°; C8-C9-O11-C12 -179°; C9-O11-C12-C13 66° | 6.32 |

**NS(=O)(=O)c1cnc(F)cc1[N+](=O)[O-]**

| conformer | shape | energy above the lowest (kJ/mol) |
| --- | --- | --- |
| 1 | H15-N1-S2-O3 39°; N1-S2-C5-C6 108°; C10-C11-N12-O13 47°; hydrogen bond N1-H···O14 2.16 Å | 0.00 |
| 2 | H15-N1-S2-O3 -23°; N1-S2-C5-C6 106°; C10-C11-N12-O13 43° | 2.58 |
| 3 | H15-N1-S2-O3 -124°; N1-S2-C5-C6 -138°; C10-C11-N12-O13 36° | 10.18 |
| 4 | H15-N1-S2-O3 6°; N1-S2-C5-C6 -23°; C10-C11-N12-O13 49° | 19.08 |

**NS(=O)(=O)c1cnc(F)n1C(F)F**

| conformer | shape | energy above the lowest (kJ/mol) |
| --- | --- | --- |
| 1 | H14-N1-S2-O3 46°; N1-S2-C5-C6 108°; C8-N10-C11-F12 -134° | 0.00 |
| 2 | H14-N1-S2-O3 -134°; N1-S2-C5-C6 107°; C8-N10-C11-F12 -136° | 1.34 |
| 3 | H14-N1-S2-O3 178°; N1-S2-C5-C6 -130°; C8-N10-C11-F12 97° | 3.47 |
| 4 | H14-N1-S2-O3 40°; N1-S2-C5-C6 3°; C8-N10-C11-F12 -58° | 3.90 |
| 5 | H14-N1-S2-O3 6°; N1-S2-C5-C6 -13°; C8-N10-C11-F12 100° | 8.78 |

**NS(=O)(=O)c1cnc(NC(=O)c2ccc([N+](=O)[O-])nc2F)cn1**

| conformer | shape | energy above the lowest (kJ/mol) |
| --- | --- | --- |
| 1 | H24-N1-S2-O3 -9°; N1-S2-C5-C6 121°; N7-C8-N9-C10 -180°; C8-N9-C10-O11 0°; N9-C10-C12-C13 177° | 0.00 |
| 2 | H24-N1-S2-O3 -131°; N1-S2-C5-C6 2°; N7-C8-N9-C10 -177°; C8-N9-C10-O11 0°; N9-C10-C12-C13 -176° | 9.48 |